# Computed electron affinities of radicals (gas phase, 298.15 K, ±0.02 eV)

radical,anion,electron affinity (eV)
FN1CCOC([S])C1,FN1CCOC([S-])C1,2.548